# Calculated tautomeric equilibria (gas phase, 298.15 K, ±1.7 to 4 kJ/mol)

tautomer A: tautomer B, ΔH (A to B) (kJ/mol), ΔG (A to B) (kJ/mol), B at equilibrium (%)
- CC(=O)CCC(=O)OP(=O)(O)O: CC(=O)CC=C(O)OP(=O)(O)O, 71.1, 73.7, <1
- CC(=O)CCC(=O)OP(=O)(O)O: CC(O)=CCC(=O)OP(=O)(O)O, 54.3, 54.4, <1
- CC(=O)CCC(=O)OP(=O)(O)O: C=C(O)CC=C(O)OP(=O)(O)O, 150.8, 150.5, <1
- CC(=O)CCC(=O)OP(=O)(O)O: C=C(O)CCC(=O)OP(=O)(O)O, 58.6, 58.4, <1
- CN(CCl)C(=O)CC(N)=O: CN(CCl)C(O)=CC(N)=O, 26.3, 31.3, <1
- CN(CCl)C(=O)CC(N)=O: CN(CCl)C(O)=CC(=N)O, 85.3, 91.6, <1
- CN(CCl)C(=O)CC(N)=O: CN(CCl)C(=O)C=C(N)O, 28.0, 32.7, <1
- CN(CCl)C(=O)CC(N)=O: CN(CCl)C(=O)CC(=N)O, 54.9, 57.1, <1
- COC(=O)C(N)C(=O)NCC#N: COC(=O)C(=N)C(O)NCC#N, 94.7, 96.9, <1
- COC(=O)C(N)C(=O)NCC#N: COC(O)=C(N)C(=O)NCC#N, 35.0, 38.7, <1
- COC(=O)C(N)C(=O)NCC#N: COC(=O)C(N)=C(O)NCC#N, 28.0, 32.5, <1
- COC(=O)C(N)C(=O)NCC#N: COC(O)C(=N)C(O)=NCC#N, 129.3, 130.1, <1
- C[Si](C)(C)C(O)C(=O)CS(C)(=O)=O: C[Si](C)(C)C(O)C(O)=CS(C)(=O)=O, 34.9, 34.7, <1
- C[Si](C)(C)C(O)C(=O)CS(C)(=O)=O: C[Si](C)(C)C(=O)C(O)CS(C)(=O)=O, 16.2, 18.0, <1
- C[Si](C)(C)C(O)C(=O)CS(C)(=O)=O: C[Si](C)(C)C(O)=C(O)CS(C)(=O)=O, 23.8, 25.2, <1
- C#Cc1cccc(NC(=O)C[N+](=O)[O-])c1: C#Cc1cccc(NC(=O)C=[N+]([O-])O)c1, 27.7, 29.0, <1
- C#Cc1cccc(NC(=O)C[N+](=O)[O-])c1: C#Cc1cccc(N=C(O)C[N+](=O)[O-])c1, 50.5, 51.4, <1
- C#Cc1cccc(NC(=O)C[N+](=O)[O-])c1: C#Cc1cccc(N=C(O)C=[N+]([O-])O)c1, 76.5, 78.6, <1
- C#Cc1cccc(NC(=O)C[N+](=O)[O-])c1: C#Cc1cccc(NC(O)=C[N+](=O)[O-])c1, 37.8, 41.4, <1
- O=[N+]([O-])C1CCCCC1O: [O-][N+](O)=C1CCCCC1O, 57.7, 56.8, <1
- CCCNC(=O)CCN: CCCN=C(O)CCN, 64.0, 63.4, <1
- CCCNC(=O)CCN: CCCNC(O)=CCN, 89.9, 90.8, <1
- O=C(Nc1cnc(F)cc1C=NO)C12CCNCC1COCC2: O=C(NC1=CNC(F)=CC1=C=NO)C12CCNCC1COCC2, 193.4, 188.1, <1
- O=C(Nc1cnc(F)cc1C=NO)C12CCNCC1COCC2: O=NCc1cc(F)ncc1NC(=O)C12CCNCC1COCC2, 94.9, 92.9, <1
- O=C(Nc1cnc(F)cc1C=NO)C12CCNCC1COCC2: O=NCc1cc(F)ncc1N=C(O)C12CCNCC1COCC2, 117.3, 114.7, <1
- O=CCSSCc1cccs1: OC=CSSCc1cccs1, 26.6, 27.2, <1
- N#Cc1c[nH]c2cc(S)ccc12: N#Cc1c[nH]c2c1C=CC(=S)C2, 82.3, 83.7, <1
- N#Cc1c[nH]c2cc(S)ccc12: N#CC1=CNC2=CC(=S)C=CC12, 156.1, 158.7, <1
- N#Cc1c[nH]c2cc(S)ccc12: N#CC1=CN=C2CC(=S)CC=C12, 162.6, 163.7, <1
- N#Cc1c[nH]c2cc(S)ccc12: N#CC1=CN=C2CC(S)=CC=C12, 132.8, 130.9, <1
- NC(=O)C1CN(Br)CCO1: N=C(O)C1CN(Br)CCO1, 52.8, 54.0, <1
- NC(=O)C1CN(Br)CCO1: NC(O)=C1CN(Br)CCO1, 103.6, 102.3, <1
- Cc1ccc2nc[nH]c2c1: Cc1ccc2[nH]cnc2c1, 0.5, 0.5, 45